# Weakest bonds of unstable molecules (computed, isolated molecules, 298.15 K, from a machine-learned potential, ±2 kJ/mol)

{"molecule": "NCC1COC(C(=O)OO)C1", "weakest_bond": "O-O", "bond_dissociation_enthalpy_kj_per_mol": 193}